**Enthalpies of homolysis (computed, gas phase, 298.15 K, machine-learned potential, ±0.5 kcal/mol)**

COC(=O)C=NC(C)=O

| bond | radicals formed | enthalpy of homolysis (kcal/mol) |
| --- | --- | --- |
| C-O | methyl radical ([CH3]) + CC(=O)N=CC([O])=O | 90.4 |
| C-O | methoxy radical (C[O]) + CC(=O)N=C[C]=O | 92.7 |
| C-C | CO[C]=O + [CH]=NC(C)=O | 89.7 |
| C-N | COC(=O)C=[N] + acetyl radical (C[C]=O) | 76.2 |
| C-C | COC(=O)C=N[C]=O + methyl radical ([CH3]) | 62.0 |
| C-H | [CH2]OC(=O)C=NC(C)=O + hydrogen atom ([H]) | 100.4 |
| C-H | COC(=O)[C]=NC(C)=O + hydrogen atom ([H]) | 98.5 |
| C-H | [CH2]C(=O)N=CC(=O)OC + hydrogen atom ([H]) | 97.9 |

COC=NC(C)=O

| bond | radicals formed | enthalpy of homolysis (kcal/mol) |
| --- | --- | --- |
| C-O | methyl radical ([CH3]) + CC(=O)N=C[O] | 78.3 |
| C-O | methoxy radical (C[O]) + [CH]=NC(C)=O | 101.1 |
| C-N | COC=[N] + acetyl radical (C[C]=O) | 85.1 |
| C-C | COC=N[C]=O + methyl radical ([CH3]) | 86.1 |
| C-H | [CH2]OC=NC(C)=O + hydrogen atom ([H]) | 99.4 |
| C-H | CO[C]=NC(C)=O + hydrogen atom ([H]) | 105.4 |
| C-H | [CH2]C(=O)N=COC + hydrogen atom ([H]) | 96.5 |

CSC=NC(C)=O

| bond | radicals formed | enthalpy of homolysis (kcal/mol) |
| --- | --- | --- |
| C-S | methyl radical ([CH3]) + CC(=O)N=C[S] | 68.7 |
| C-S | C[S] + [CH]=NC(C)=O | 80.5 |
| C-N | CSC=[N] + acetyl radical (C[C]=O) | 78.6 |
| C-C | CSC=N[C]=O + methyl radical ([CH3]) | 76.6 |
| C-H | [CH2]SC=NC(C)=O + hydrogen atom ([H]) | 95.7 |
| C-H | CS[C]=NC(C)=O + hydrogen atom ([H]) | 98.1 |
| C-H | [CH2]C(=O)N=CSC + hydrogen atom ([H]) | 96.7 |

O=C(CO)N=CBr

| bond | radicals formed | enthalpy of homolysis (kcal/mol) |
| --- | --- | --- |
| C-C | O=[C]N=CBr + [CH2]O | 71.8 |
| C-O | [CH2]C(=O)N=CBr + hydroxyl radical ([OH]) | 90.1 |
| C-N | O=[C]CO + [N]=CBr | 79.3 |
| C-Br | [CH]=NC(=O)CO + bromine atom ([Br]) | 71.7 |
| C-H | O=C([CH]O)N=CBr + hydrogen atom ([H]) | 82.2 |
| O-H | [O]CC(=O)N=CBr + hydrogen atom ([H]) | 108.7 |
| C-H | O=C(CO)N=[C]Br + hydrogen atom ([H]) | 98.9 |

O=C(CO)N=CCCl

| bond | radicals formed | enthalpy of homolysis (kcal/mol) |
| --- | --- | --- |
| C-C | O=[C]N=CCCl + [CH2]O | 68.7 |
| C-O | [CH2]C(=O)N=CCCl + hydroxyl radical ([OH]) | 89.7 |
| C-N | O=[C]CO + [N]=CCCl | 79.0 |
| C-C | [CH]=NC(=O)CO + [CH2]Cl | 88.7 |
| C-Cl | [CH2]C=NC(=O)CO + chlorine atom ([Cl]) | 70.2 |
| C-H | O=C([CH]O)N=CCCl + hydrogen atom ([H]) | 80.7 |
| O-H | [O]CC(=O)N=CCCl + hydrogen atom ([H]) | 109.2 |
| C-H | O=C(CO)N=[C]CCl + hydrogen atom ([H]) | 100.3 |
| C-H | O=C(CO)N=C[CH]Cl + hydrogen atom ([H]) | 87.6 |

O=C(O)CC(=O)N=CF

| bond | radicals formed | enthalpy of homolysis (kcal/mol) |
| --- | --- | --- |
| C-O | O=[C]CC(=O)N=CF + hydroxyl radical ([OH]) | 110.0 |
| C-C | O=[C]O + [CH2]C(=O)N=CF | 86.3 |
| C-C | [CH2]C(=O)O + O=[C]N=CF | 81.1 |
| C-N | O=[C]CC(=O)O + [N]=CF | 86.6 |
| C-F | [CH]=NC(=O)CC(=O)O + fluorine atom ([F]) | 121.6 |
| O-H | [O]C(=O)CC(=O)N=CF + hydrogen atom ([H]) | 111.9 |
| C-H | O=C(O)[CH]C(=O)N=CF + hydrogen atom ([H]) | 94.1 |
| C-H | O=C(O)CC(=O)N=[C]F + hydrogen atom ([H]) | 107.1 |

C#CCCC(=O)N=[N+]=[N-]

| bond | radicals formed | enthalpy of homolysis (kcal/mol) |
| --- | --- | --- |
| C-C | [C]#C + [CH2]CC(=O)N=[N+]=[N-] | 124.8 |
| C-C | C#C[CH2] + [CH2]C(=O)N=[N+]=[N-] | 74.1 |
| C-C | C#CC[CH2] + [N-]=[N+]=N[C]=O | 90.8 |
| C-N | C#CCC[C]=O + [N]=[N+]=[N-] | 78.5 |
| C-H | [C]#CCCC(=O)N=[N+]=[N-] + hydrogen atom ([H]) | 133.5 |
| C-H | C#C[CH]CC(=O)N=[N+]=[N-] + hydrogen atom ([H]) | 89.6 |
| C-H | C#CC[CH]C(=O)N=[N+]=[N-] + hydrogen atom ([H]) | 94.0 |

C=C(C)CC(=O)N=[N+]=[N-]

| bond | radicals formed | enthalpy of homolysis (kcal/mol) |
| --- | --- | --- |
| C-C | C=[C]CC(=O)N=[N+]=[N-] + methyl radical ([CH3]) | 101.0 |
| C-C | C=[C]C + [CH2]C(=O)N=[N+]=[N-] | 93.4 |
| C-C | [CH2]C(=C)C + [N-]=[N+]=N[C]=O | 76.4 |
| C-N | C=C(C)C[C]=O + [N]=[N+]=[N-] | 77.9 |
| C-H | [CH]=C(C)CC(=O)N=[N+]=[N-] + hydrogen atom ([H]) | 112.3 |
| C-H | [CH2]C(=C)CC(=O)N=[N+]=[N-] + hydrogen atom ([H]) | 89.0 |
| C-H | C=C(C)[CH]C(=O)N=[N+]=[N-] + hydrogen atom ([H]) | 82.3 |